Conformers, computed (gas phase, atoms numbered as in the SMILES, hydrogens last, from a machine-learned potential, ±0.004 eV):

**CS[C@@H]1CC[C@@H]2O[C@@H](C=O)[C@@](NC(C)=O)(C(F)F)[C@@H]2N1**

conformer: shape | relative energy (eV)
1: C1-S2-C3-C4 63°; O7-C8-C9-O10 16°; C8-C11-N12-C13 65°; C11-N12-C13-C14 179°; C8-C11-C16-F17 173°; hydrogen bond N12-H···N20 2.14 Å | 0.000
2: C1-S2-C3-C4 59°; O7-C8-C9-O10 -167°; C8-C11-N12-C13 -168°; C11-N12-C13-C14 -172°; C8-C11-C16-F17 66° | 0.012
3: C1-S2-C3-C4 -80°; O7-C8-C9-O10 174°; C8-C11-N12-C13 -152°; C11-N12-C13-C14 -174°; C8-C11-C16-F17 40°; S2 on C3 equatorial; O7 on C6 axial; C11 on C19 equatorial; hydrogen bond N20-H···O15 2.15 Å | 0.021
4: C1-S2-C3-C4 -76°; O7-C8-C9-O10 13°; C8-C11-N12-C13 63°; C11-N12-C13-C14 -176°; C8-C11-C16-F17 172°; hydrogen bond N12-H···N20 2.08 Å | 0.031
5: C1-S2-C3-C4 -173°; O7-C8-C9-O10 -154°; C8-C11-N12-C13 -174°; C11-N12-C13-C14 -173°; C8-C11-C16-F17 42°; S2 on C3 equatorial; O7 on C6 axial; C11 on C19 equatorial | 0.045

**CS[C@@H]1CC[C@@H]2O[C@@H](C=O)[C@](NC(C)=O)(C(F)F)[C@@H]2N1**

1: C1-S2-C3-C4 61°; O7-C8-C9-O10 122°; C8-C11-N12-C13 177°; C11-N12-C13-C14 169°; C8-C11-C16-F17 -54°; S2 on C3 equatorial; O7 on C6 axial; C11 on C19 equatorial; hydrogen bond N12-H···O10 1.94 Å | 0.000
2: C1-S2-C3-C4 -77°; O7-C8-C9-O10 -180°; C8-C11-N12-C13 174°; C11-N12-C13-C14 175°; C8-C11-C16-F17 -47°; hydrogen bond N12-H···O10 2.04 Å; hydrogen bond N20-H···O15 2.13 Å | 0.058
3: C1-S2-C3-C4 -81°; O7-C8-C9-O10 142°; C8-C11-N12-C13 155°; C11-N12-C13-C14 165°; C8-C11-C16-F17 -174°; S2 on C3 equatorial; O7 on C6 axial; C11 on C19 equatorial; hydrogen bond N12-H···O10 2.02 Å | 0.062
4: C1-S2-C3-C4 -81°; O7-C8-C9-O10 140°; C8-C11-N12-C13 152°; C11-N12-C13-C14 170°; C8-C11-C16-F17 69°; S2 on C3 equatorial; O7 on C6 axial; C11 on C19 equatorial; hydrogen bond N12-H···O10 2.02 Å | 0.065
5: C1-S2-C3-C4 -80°; O7-C8-C9-O10 147°; C8-C11-N12-C13 150°; C11-N12-C13-C14 168°; C8-C11-C16-F17 -160°; S2 on C3 equatorial; O7 on C6 axial; C11 on C19 equatorial; hydrogen bond N12-H···O10 2.14 Å | 0.120

**CS[C@@H]1CC[C@@H]2O[C@H](C=O)[C@@](NC(C)=O)(C(F)F)[C@@H]2N1**

1: C1-S2-C3-C4 55°; O7-C8-C9-O10 -63°; C8-C11-N12-C13 44°; C11-N12-C13-C14 -177°; C8-C11-C16-F17 56°; hydrogen bond N20-H···O10 2.14 Å | 0.000
2: C1-S2-C3-C4 64°; O7-C8-C9-O10 134°; C8-C11-N12-C13 75°; C11-N12-C13-C14 171°; C8-C11-C16-F17 170°; hydrogen bond N12-H···N20 2.08 Å | 0.069
3: C1-S2-C3-C4 59°; O7-C8-C9-O10 171°; C8-C11-N12-C13 -157°; C11-N12-C13-C14 -175°; C8-C11-C16-F17 -65°; hydrogen bond N12-H···O10 2.22 Å | 0.071
4: C1-S2-C3-C4 -165°; O7-C8-C9-O10 -45°; C8-C11-N12-C13 62°; C11-N12-C13-C14 -179°; C8-C11-C16-F17 52°; hydrogen bond N12-H···N20 2.05 Å | 0.077
5: C1-S2-C3-C4 -69°; O7-C8-C9-O10 -44°; C8-C11-N12-C13 62°; C11-N12-C13-C14 180°; C8-C11-C16-F17 168°; hydrogen bond N12-H···N20 2.06 Å | 0.126